A relaxed molecule, calculated positions (Å). Atoms in no particular order

atom x y z
H1 0.35 0.67 -1.52
C2 -0.11 -0.03 -0.83
C3 0.86 -0.27 0.30
H4 -0.21 -0.97 -1.39
H5 -1.83 -0.20 0.20
H6 1.85 -0.64 0.01
N7 -1.42 0.45 -0.46
H8 1.31 -0.27 2.13
N9 0.53 -0.05 1.51
H10 -1.32 1.31 0.06

Bonds of each atom but hydrogen, with their lengths:
C2: H1 1.09, C3 1.51, H4 1.10, N7 1.44
C3: C2 1.51, H6 1.10, N9 1.27
N7: C2 1.44, H5 1.01, H10 1.01
N9: C3 1.27, H8 1.02

Double bond: C3=N9

SMILES: N=CCN

Atoms in the order of the SMILES: N9, C3, C2, N7